Computed bond lengths and angles (gas phase, atoms numbered as in the SMILES, hydrogens last)

CSC/C=C/Cl

{"bond": "C1-S2", "length_angstrom": 1.799}
{"bond": "S2-C3", "length_angstrom": 1.813}
{"bond": "C3-C4", "length_angstrom": 1.491}
{"bond": "C4=C5", "length_angstrom": 1.329}
{"bond": "C5-Cl6", "length_angstrom": 1.726}

{"angle": "C1-S2-C3", "value_degrees": 99.1}
{"angle": "S2-C3-C4", "value_degrees": 112.3}
{"angle": "C3-C4-C5", "value_degrees": 122.2}
{"angle": "C4-C5-Cl6", "value_degrees": 122.8}

CP(C)n1ccnc1

{"bond": "C1-P2", "length_angstrom": 1.828}
{"bond": "P2-C3", "length_angstrom": 1.828}
{"bond": "P2-N4", "length_angstrom": 1.735}
{"bond": "N4:C5", "length_angstrom": 1.385}
{"bond": "C5:C6", "length_angstrom": 1.363}
{"bond": "C6:N7", "length_angstrom": 1.379}
{"bond": "N7:C8", "length_angstrom": 1.307}
{"bond": "C8:N4", "length_angstrom": 1.371}

{"angle": "C1-P2-C3", "value_degrees": 99.3}
{"angle": "C1-P2-N4", "value_degrees": 100.2}
{"angle": "C3-P2-N4", "value_degrees": 100.1}
{"angle": "P2-N4-C5", "value_degrees": 130.8}
{"angle": "P2-N4-C8", "value_degrees": 123.8}
{"angle": "C5-N4-C8", "value_degrees": 105.5}
{"angle": "N4-C5-C6", "value_degrees": 106.1}
{"angle": "C5-C6-N7", "value_degrees": 110.7}
{"angle": "C6-N7-C8", "value_degrees": 104.8}
{"angle": "N7-C8-N4", "value_degrees": 113.0}

C#C[C@H]1CC[C@@](NC(C)=O)(NC(=O)Nc2ccccc2)[C@H](O)S1

{"bond": "C1#C2", "length_angstrom": 1.206}
{"bond": "C2-C3", "length_angstrom": 1.461}
{"bond": "C3-C4", "length_angstrom": 1.529}
{"bond": "C4-C5", "length_angstrom": 1.518}
{"bond": "C5-C6", "length_angstrom": 1.537}
{"bond": "C6-N7", "length_angstrom": 1.453}
{"bond": "N7-C8", "length_angstrom": 1.354}
{"bond": "C8-C9", "length_angstrom": 1.506}
{"bond": "C8=O10", "length_angstrom": 1.228}
{"bond": "C6-N11", "length_angstrom": 1.471}
{"bond": "N11-C12", "length_angstrom": 1.387}
{"bond": "C12=O13", "length_angstrom": 1.224}
{"bond": "C12-N14", "length_angstrom": 1.367}
{"bond": "N14-C15", "length_angstrom": 1.409}
{"bond": "C15:C16", "length_angstrom": 1.395}
{"bond": "C16:C17", "length_angstrom": 1.388}
{"bond": "C17:C18", "length_angstrom": 1.390}
{"bond": "C18:C19", "length_angstrom": 1.390}
{"bond": "C19:C20", "length_angstrom": 1.390}
{"bond": "C6-C21", "length_angstrom": 1.545}
{"bond": "C21-O22", "length_angstrom": 1.395}
{"bond": "C21-S23", "length_angstrom": 1.819}
{"bond": "S23-C3", "length_angstrom": 1.817}
{"bond": "C20:C15", "length_angstrom": 1.394}

{"angle": "C1-C2-C3", "value_degrees": 178.2}
{"angle": "C2-C3-C4", "value_degrees": 112.1}
{"angle": "C2-C3-S23", "value_degrees": 111.9}
{"angle": "C4-C3-S23", "value_degrees": 110.0}
{"angle": "C3-C4-C5", "value_degrees": 112.1}
{"angle": "C4-C5-C6", "value_degrees": 115.0}
{"angle": "C5-C6-N7", "value_degrees": 112.1}
{"angle": "C5-C6-N11", "value_degrees": 104.1}
{"angle": "C5-C6-C21", "value_degrees": 110.6}
{"angle": "N7-C6-N11", "value_degrees": 111.3}
{"angle": "N7-C6-C21", "value_degrees": 107.8}
{"angle": "N11-C6-C21", "value_degrees": 111.0}
{"angle": "C6-N7-C8", "value_degrees": 123.7}
{"angle": "N7-C8-C9", "value_degrees": 115.5}

COC(=O)[C@H](O)[C@@H](O)C=O

{"bond": "C1-O2", "length_angstrom": 1.436}
{"bond": "O2-C3", "length_angstrom": 1.329}
{"bond": "C3=O4", "length_angstrom": 1.204}
{"bond": "C3-C5", "length_angstrom": 1.516}
{"bond": "C5-O6", "length_angstrom": 1.398}
{"bond": "C5-C7", "length_angstrom": 1.533}
{"bond": "C7-O8", "length_angstrom": 1.396}
{"bond": "C7-C9", "length_angstrom": 1.510}
{"bond": "C9=O10", "length_angstrom": 1.206}

{"angle": "C1-O2-C3", "value_degrees": 114.5}
{"angle": "O2-C3-O4", "value_degrees": 125.3}
{"angle": "O2-C3-C5", "value_degrees": 112.2}
{"angle": "O4-C3-C5", "value_degrees": 122.6}
{"angle": "C3-C5-O6", "value_degrees": 109.7}
{"angle": "C3-C5-C7", "value_degrees": 109.1}
{"angle": "O6-C5-C7", "value_degrees": 111.0}
{"angle": "C5-C7-O8", "value_degrees": 111.0}
{"angle": "C5-C7-C9", "value_degrees": 108.7}
{"angle": "O8-C7-C9", "value_degrees": 110.7}
{"angle": "C7-C9-O10", "value_degrees": 121.3}